A molecule relaxed and distorted: calculated positions (Å); atoms in the order of the SMILES, hydrogens last

# CC(=O)/N=C/C=C\N

Relaxed:
atom  x (Å)   y (Å)   z (Å)
C1    2.461   -1.062  0.629
C2    0.996   -1.364  0.763
O3    0.579   -2.371  1.294
N4    0.179   -0.344  0.210
C5    -1.097  -0.619  0.182
C6    -2.071  0.277   -0.325
C7    -1.759  1.513   -0.828
N8    -0.521  2.012   -0.891
H9    2.713   -0.962  -0.426
H10   3.051   -1.852  1.082
H11   2.679   -0.106  1.104
H12   -1.433  -1.584  0.562
H13   -3.106  -0.024  -0.320
H14   -2.547  2.151   -1.205
H15   -0.353  2.918   -1.283
H16   0.229   1.417   -0.547

0.478 eV higher:
atom  x (Å)   y (Å)   z (Å)
C1    2.473   -1.106  0.638
C2    0.993   -1.329  0.782
O3    0.625   -2.407  1.257
N4    0.198   -0.283  0.243
C5    -1.058  -0.598  0.172
C6    -2.031  0.263   -0.294
C7    -1.801  1.506   -0.807
N8    -0.555  1.985   -0.967
H9    2.639   -1.003  -0.449
H10   3.094   -1.817  1.044
H11   2.720   -0.134  1.070
H12   -1.443  -1.578  0.663
H13   -3.078  0.011   -0.290
H14   -2.522  2.155   -1.238
H15   -0.416  2.967   -1.304
H16   0.176   1.433   -0.527